**Bond dissociation enthalpies (calculated, isolated molecules, 298.15 K, ±1.9 kJ/mol)**

**Clc1cnco1**

{"bond": "C-Cl", "radicals_formed": "[Cl] + [c]1cnco1", "bond_dissociation_enthalpy_kj_per_mol": 423.8}
{"bond": "C-H", "radicals_formed": "Clc1[c]nco1 + [H]", "bond_dissociation_enthalpy_kj_per_mol": 504.1}
{"bond": "C-H", "radicals_formed": "Clc1cn[c]o1 + [H]", "bond_dissociation_enthalpy_kj_per_mol": 498.8}

**FC(F)(F)c1cnco1**

{"bond": "C-F", "radicals_formed": "[F] + F[C](F)c1cnco1", "bond_dissociation_enthalpy_kj_per_mol": 498.3}
{"bond": "C-C", "radicals_formed": "F[C](F)F + [c]1cnco1", "bond_dissociation_enthalpy_kj_per_mol": 483.2}
{"bond": "C-H", "radicals_formed": "FC(F)(F)c1[c]nco1 + [H]", "bond_dissociation_enthalpy_kj_per_mol": 503.5}
{"bond": "C-H", "radicals_formed": "FC(F)(F)c1cn[c]o1 + [H]", "bond_dissociation_enthalpy_kj_per_mol": 502.0}

**FC(F)c1cnco1**

{"bond": "C-F", "radicals_formed": "[F] + F[CH]c1cnco1", "bond_dissociation_enthalpy_kj_per_mol": 439.7}
{"bond": "C-C", "radicals_formed": "F[CH]F + [c]1cnco1", "bond_dissociation_enthalpy_kj_per_mol": 466.7}
{"bond": "C-H", "radicals_formed": "F[C](F)c1cnco1 + [H]", "bond_dissociation_enthalpy_kj_per_mol": 394.3}
{"bond": "C-H", "radicals_formed": "FC(F)c1[c]nco1 + [H]", "bond_dissociation_enthalpy_kj_per_mol": 496.0}
{"bond": "C-H", "radicals_formed": "FC(F)c1cn[c]o1 + [H]", "bond_dissociation_enthalpy_kj_per_mol": 497.1}

**FCc1cnco1**

{"bond": "C-F", "radicals_formed": "[F] + [CH2]c1cnco1", "bond_dissociation_enthalpy_kj_per_mol": 395.1}
{"bond": "C-C", "radicals_formed": "[CH2]F + [c]1cnco1", "bond_dissociation_enthalpy_kj_per_mol": 466.8}
{"bond": "C-H", "radicals_formed": "F[CH]c1cnco1 + [H]", "bond_dissociation_enthalpy_kj_per_mol": 364.4}
{"bond": "C-H", "radicals_formed": "FCc1[c]nco1 + [H]", "bond_dissociation_enthalpy_kj_per_mol": 503.4}
{"bond": "C-H", "radicals_formed": "FCc1cn[c]o1 + [H]", "bond_dissociation_enthalpy_kj_per_mol": 498.8}

**N#CCc1cnco1**

{"bond": "C-C", "radicals_formed": "[C]#N + [CH2]c1cnco1", "bond_dissociation_enthalpy_kj_per_mol": 425.6}
{"bond": "C-C", "radicals_formed": "[CH2]C#N + [c]1cnco1", "bond_dissociation_enthalpy_kj_per_mol": 427.6}
{"bond": "C-H", "radicals_formed": "N#C[CH]c1cnco1 + [H]", "bond_dissociation_enthalpy_kj_per_mol": 331.9}
{"bond": "C-H", "radicals_formed": "N#CCc1[c]nco1 + [H]", "bond_dissociation_enthalpy_kj_per_mol": 495.1}
{"bond": "C-H", "radicals_formed": "N#CCc1cn[c]o1 + [H]", "bond_dissociation_enthalpy_kj_per_mol": 492.2}

**N#Cc1ccc(-c2cnco2)cc1**

{"bond": "C-C", "radicals_formed": "[C]#N + [c]1ccc(-c2cnco2)cc1", "bond_dissociation_enthalpy_kj_per_mol": 559.7}
{"bond": "C-C", "radicals_formed": "N#Cc1cc[c]cc1 + [c]1cnco1", "bond_dissociation_enthalpy_kj_per_mol": 539.1}
{"bond": "C-H", "radicals_formed": "N#Cc1[c]cc(-c2cnco2)cc1 + [H]", "bond_dissociation_enthalpy_kj_per_mol": 480.0}
{"bond": "C-H", "radicals_formed": "N#Cc1c[c]c(-c2cnco2)cc1 + [H]", "bond_dissociation_enthalpy_kj_per_mol": 475.5}
{"bond": "C-H", "radicals_formed": "N#Cc1ccc(-c2[c]nco2)cc1 + [H]", "bond_dissociation_enthalpy_kj_per_mol": 496.8}
{"bond": "C-H", "radicals_formed": "N#Cc1ccc(-c2cn[c]o2)cc1 + [H]", "bond_dissociation_enthalpy_kj_per_mol": 499.3}

**NC(=O)c1cnco1**

{"bond": "C-N", "radicals_formed": "[NH2] + O=[C]c1cnco1", "bond_dissociation_enthalpy_kj_per_mol": 421.2}
{"bond": "C-C", "radicals_formed": "N[C]=O + [c]1cnco1", "bond_dissociation_enthalpy_kj_per_mol": 460.5}
{"bond": "N-H", "radicals_formed": "[NH]C(=O)c1cnco1 + [H]", "bond_dissociation_enthalpy_kj_per_mol": 474.0}
{"bond": "C-H", "radicals_formed": "NC(=O)c1[c]nco1 + [H]", "bond_dissociation_enthalpy_kj_per_mol": 503.7}
{"bond": "C-H", "radicals_formed": "NC(=O)c1cn[c]o1 + [H]", "bond_dissociation_enthalpy_kj_per_mol": 498.1}

**Nc1cnco1**

{"bond": "C-N", "radicals_formed": "[NH2] + [c]1cnco1", "bond_dissociation_enthalpy_kj_per_mol": 468.8}
{"bond": "N-H", "radicals_formed": "[NH]c1cnco1 + [H]", "bond_dissociation_enthalpy_kj_per_mol": 338.4}
{"bond": "C-H", "radicals_formed": "Nc1[c]nco1 + [H]", "bond_dissociation_enthalpy_kj_per_mol": 501.1}
{"bond": "C-H", "radicals_formed": "Nc1cn[c]o1 + [H]", "bond_dissociation_enthalpy_kj_per_mol": 497.0}